**Ladder of single atoms of Al and O, Al8O8, calculated**

Start (Å):
Al 0.01 1.54 0.07
Al -0.06 3.23 0.10
Al -0.05 4.88 -0.08
Al -0.09 6.37 0.06
Al 0.01 7.89 -0.05
Al -0.07 9.73 0.00
O 3.38 0.02 -0.02
O 3.30 1.59 -0.01
O 3.34 3.27 0.09
O 3.34 4.76 -0.00
O 3.41 6.44 0.06
O 3.34 8.11 0.01
O 3.37 9.63 0.02
Al 1.72 1.74 -0.05
O 1.64 5.11 0.00
Al 1.70 8.23 0.05

Relaxed: Al8O6 and O2
Energy released: 67.3 eV, ±2%

Relaxed positions (Å):
Al -1.25 1.12 -0.54
Al -1.42 1.83 1.82
Al 0.61 3.14 0.40
Al 1.32 6.33 -0.30
Al 0.27 8.22 -2.10
Al 0.04 8.80 0.19
O 1.95 1.90 -0.03
O 1.83 2.20 1.50
O 4.30 4.03 0.30
O 5.17 4.74 0.73
O 2.92 6.94 -0.29
O 4.07 9.49 -1.52
O 3.94 9.82 -0.20
Al 0.98 0.61 0.96
O 0.88 4.75 0.05
Al 2.67 8.58 -0.72

Heated to 2200 K, 1.5 ps at each temperature: Al6O5, Al2O and O2

---

**Pair of linked rings of single atoms of C, H, N and O, C5H2N8O8**

Start (Å):
C 2.07 0.01 -0.01
C 1.83 1.10 0.04
N -0.11 2.02 -0.03
O -0.99 1.76 0.10
C -1.72 1.00 0.06
H -1.94 0.05 0.07
N -1.76 -1.05 0.02
H -1.12 -1.81 0.07
O 0.04 -2.10 -0.11
N 0.96 -1.67 -0.00
O 1.79 -0.98 0.03
O 4.15 0.06 0.02
O 3.85 0.06 1.01
O 3.14 0.07 1.71
N 2.14 0.07 2.06
C 1.22 -0.07 1.81
O 0.46 -0.01 1.10
N 0.08 0.03 -0.10
O 0.31 -0.07 -0.99
N 1.02 -0.08 -1.85
C 1.97 -0.01 -2.00
N 2.97 0.07 -1.68
N 3.82 -0.07 -0.99

Relaxed: C3N3O, CNO2, N2O (nitrous oxide), H2N, CO and 2 other small pieces
Energy released: 11599 kJ/mol, ±2%

Relaxed positions (Å):
C 3.14 -0.68 -0.70
C 4.05 -0.07 -1.41
N -0.95 1.75 -0.64
O -4.53 2.80 0.06
C -4.15 1.75 0.19
H -3.32 -0.78 0.84
N -2.95 -1.71 1.06
H -2.07 -1.74 0.52
O 0.04 -3.37 0.79
N 0.80 -3.33 1.65
O 2.51 -1.32 0.03
O 7.09 0.47 0.36
O 6.38 -0.04 1.20
O 3.40 -0.06 2.52
N 2.19 -0.03 2.85
C 1.11 -0.18 2.21
O -0.04 -0.22 2.02
N -0.66 0.69 -0.88
O -0.34 -0.43 -1.12
N 1.43 1.47 -2.99
C 2.53 1.19 -2.73
N 3.82 0.82 -2.39
N 4.73 1.41 -3.09

Heated to 2200 K, 1.5 ps at each temperature: CN2O2, C2N2, N2O (nitrous oxide), H2N, 2 CO and 2 other small pieces

---

**Snake of single atoms of Mg and O, Mg3O9**

Start (Å):
O -0.05 -0.00 -0.04
O 0.98 1.56 0.02
O 2.48 2.47 -0.05
O 3.88 1.18 0.01
O 4.78 -0.10 -0.00
Mg 5.85 -1.72 0.01
O 7.36 -2.44 0.03
Mg 8.62 -1.04 -0.01
O 9.57 0.52 -0.08
O 10.59 2.02 0.07
O 12.34 2.16 0.02
Mg 13.45 0.78 0.12

Relaxed: Mg3O6, O2 and O
Energy released: 1088 kJ/mol, ±2%

Heated to 2200 K, 1.5 ps at each temperature: Mg3O5 and 2 O2 (oxygen)

---

**Tree of single atoms of Ca and F, Ca6F6**

Start (Å):
F 0.06 -0.14 0.02
Ca -0.12 2.39 0.03
F -0.01 4.69 0.09
Ca -0.07 7.08 0.05
F -0.12 9.41 -0.06
Ca 0.09 11.82 0.00
F -5.05 4.98 0.01
Ca -2.63 4.13 -0.06
F 2.49 4.12 0.13
Ca 5.02 5.15 -0.00
F -3.23 9.18 -0.01
Ca 3.40 9.29 0.01

Relaxed: Ca6F6
Energy released: 13.8 eV, ±2%

Relaxed positions (Å):
F -1.24 3.15 -0.48
Ca 0.33 3.67 0.81
F -1.07 5.30 1.22
Ca -0.17 7.16 0.30
F 1.13 8.93 -0.40
Ca 1.13 10.32 1.33
F -4.65 4.55 0.00
Ca -2.71 4.82 -0.41
F 2.45 3.38 0.44
Ca 3.22 5.27 -0.14
F -1.73 6.68 -1.06
Ca 3.13 8.87 -1.39

---

**Wheel of single atoms of Al and O, Al12O14**

Start (Å):
O 5.55 0.03 -0.01
O 4.15 3.45 0.04
Al 2.81 4.86 -0.04
O 0.87 5.30 -0.02
Al -1.02 5.30 0.06
O -2.83 4.71 -0.03
Al -4.14 3.50 -0.05
O -5.06 1.89 -0.09
Al -5.54 0.02 -0.00
O -5.11 -1.88 0.12
Al -4.06 -3.39 -0.08
O -2.88 -4.72 0.02
Al -0.83 -5.42 -0.06
O 0.94 -5.39 0.02
Al 2.72 -4.82 -0.08
O 4.14 -3.43 0.01
Al 5.07 -1.83 -0.07
O -3.70 -0.04 -0.02
Al -1.80 0.02 -0.02
O 0.11 -0.04 0.09
Al 1.89 -0.00 -0.04
O 3.65 0.01 -0.05
Al 0.13 -3.68 0.03
O -0.02 -1.93 -0.10
Al 0.07 1.92 0.12
O -0.10 3.79 0.05

Relaxed: Al12O14
Energy released: 40.4 eV, ±2%

Relaxed positions (Å):
O 5.88 -0.76 -0.31
O 1.91 3.19 2.14
Al 0.65 4.27 1.99
O -0.86 5.01 2.21
Al -1.50 4.13 0.86
O -2.93 3.51 0.28
Al -2.94 1.83 -0.07
O -4.29 0.77 -0.04
Al -3.80 -0.84 -0.04
O -4.11 -2.40 -0.55
Al -2.45 -2.95 -0.36
O -2.08 -4.16 0.76
Al -1.92 -5.44 1.83
O -1.43 -2.91 -1.77
Al 2.48 -2.50 -1.92
O 4.11 -2.91 -1.98
Al 4.66 -1.56 -0.99
O -2.09 -1.16 0.35
Al -0.96 0.17 0.04
O 0.52 0.65 0.90
Al 1.70 0.23 -0.55
O 2.81 -1.07 -0.89
Al 0.01 -2.12 -1.92
O 0.14 -0.49 -1.29
Al 1.42 2.23 0.72
O 0.08 3.52 0.42

---

**Wheel of single atoms of C, C27**

Start (Å):
C 4.90 -0.06 0.02
C 4.32 1.51 -0.02
C 3.62 3.04 -0.04
C 2.40 4.09 -0.01
C 0.89 4.62 -0.09
C -0.78 4.68 -0.00
C -2.35 4.16 -0.00
C -3.65 3.06 -0.01
C -4.47 1.64 0.05
C -4.77 -0.03 0.00
C -4.32 -1.76 0.02
C -3.64 -2.93 -0.01
C -2.44 -4.17 0.01
C -0.83 -4.53 0.02
C 0.79 -4.58 0.07
C 2.42 -4.07 -0.01
C 3.56 -3.01 -0.05
C 4.38 -1.57 0.04
C -3.30 -0.05 0.04
C -1.57 -0.06 0.00
C -0.03 0.02 -0.09
C 1.59 0.04 -0.11
C 3.26 -0.04 -0.05
C 0.04 -3.20 -0.11
C -0.13 -1.54 0.06
C 0.14 1.65 -0.07
C -0.03 3.20 -0.04

Relaxed: C27
Energy released: 56.8 eV, ±2%

Relaxed positions (Å):
C (4.40, -0.35, -1.12); C (3.87, 0.96, -0.79); C (3.68, 2.23, -1.12); C (2.61, 2.99, -0.85); C (1.46, 3.38, -0.55); C (-1.03, 3.00, -0.26); C (-2.25, 2.66, -0.35); C (-3.35, 1.97, -0.52); C (-3.71, 0.76, 0.01); C (-4.14, -0.41, -0.69); C (-3.96, -1.61, -0.88); C (-3.10, -2.65, -0.70); C (-2.13, -3.28, -0.28); C (-0.90, -3.07, 0.35); C (0.46, -2.92, 0.42); C (1.78, -2.93, 0.01); C (2.80, -2.27, -0.21); C (3.49, -1.07, -0.33); C (-2.98, 0.34, 1.17); C (-1.94, -0.20, 1.49); C (0.39, 0.28, 1.10); C (1.68, 0.54, 0.55); C (2.89, 0.17, 0.11); C (-0.38, -1.98, 1.06); C (-0.61, -0.67, 1.43); C (0.65, 1.51, 0.60); C (0.29, 2.75, -0.02)